## Computed reaction thermochemistry (gas phase, 298.15 K, ±0.02 eV)

{"reaction": "C#CCCC#COc1ccccc1 + methane, C -> ethylacetylene, C#CCC + CC#COc1ccccc1", "type": "exchange of groups with methane", "reaction_enthalpy_ev": 0.116}
{"reaction": "C#CCCC#COc1ccccc1 + hydrogen, [H][H] -> C#CCCC=COc1ccccc1", "type": "hydrogenation of the C#C bond to C=C", "reaction_enthalpy_ev": -2.166}
{"reaction": "C#CCCC(=O)O + chlorine, ClCl -> C#CCC(Cl)C(=O)O + hydrogen chloride, Cl", "type": "chlorination of a saturated carbon", "reaction_enthalpy_ev": -1.074}
{"reaction": "C#CCCC(=O)O + methane, C -> ethylacetylene, C#CCC + acetic acid, CC(=O)O", "type": "exchange of groups with methane", "reaction_enthalpy_ev": 0.097}
{"reaction": "C#CCNC(C)=O + methane, C -> acetylene, C#C + CCNC(C)=O", "type": "exchange of groups with methane", "reaction_enthalpy_ev": 0.184}
{"reaction": "C#CCNC(C)=O + hydrogen, [H][H] -> C=CCNC(C)=O", "type": "hydrogenation of the C#C bond to C=C", "reaction_enthalpy_ev": -1.822}